Calculated proton affinities of C=CC=CCCO (gas phase, 298.15 K, from a machine-learned potential, ±1.8 kJ/mol):

ion formed: atom | proton affinity (kJ/mol)
- C=CC=CCC[OH2+]: O | 808.9